Relaxed molecules: calculated positions (Å); atoms in no particular order

{"atoms": ["H", "H", "H", "C", "O", "H", "C", "H", "H", "H", "C", "C", "C", "H", "C", "C"],
 "positions": [[3.48, -2.28, -1.63], [0.26, -0.26, -1.18], [0.86, -0.38, 1.8], [2.57, -1.71, -1.59], [2.07, -1.5, -2.84], [2.57, -1.56, 0.47], [-1.89, 1.26, 1.17], [1.26, -0.98, -2.78], [-3.84, 1.49, 1.95], [-3.59, 2.2, 0.35], [0.82, -0.53, -0.3], [2.04, -1.29, -0.43], [-3.13, 2.03, 1.32], [-2.93, 2.99, 1.78], [-0.88, 0.63, 1.03], [0.32, -0.12, 0.89]]}

Bonds of each atom but hydrogen, with their lengths:
C4: H1 1.07, O5 1.36, C12 1.34
O5: C4 1.36, H8 0.96
C7: C13 1.47, C15 1.20
C11: H2 1.08, C12 1.44, C16 1.35
C12: C4 1.34, H6 1.08, C11 1.44
C13: C7 1.47, H9 1.09, H10 1.09, H14 1.08
C15: C7 1.20, C16 1.42
C16: H3 1.09, C11 1.35, C15 1.42

Double bonds: C4=C12, C11=C16
Triple bond: C7#C15

C16=C11 E: C15 and C12 on opposite sides
C12=C4 Z: C11 and O5 on the same side

SMILES: CC#C/C=C/C=C\O

Atoms in the order of the SMILES: C13, C7, C15, C16, C11, C12, C4, O5

{"atoms": ["C", "H", "N", "H", "H", "C", "O", "H", "C", "Cl", "H", "C", "C", "H", "C", "H", "H", "C", "C", "C", "H", "C", "H"],
 "positions": [[0.18, -3.08, 0.31], [1.31, -1.29, 0.92], [0.67, -1.64, -1.09], [-1.05, 3.0, -2.09], [0.61, 1.17, 2.19], [-0.51, 0.76, 0.4], [0.71, -3.78, -2.08], [-1.65, -1.04, 0.23], [0.54, 2.88, 0.9], [1.25, -4.07, 1.3], [-1.56, 0.67, -1.46], [-0.97, 1.29, -0.8], [0.25, 1.57, 1.25], [0.95, -0.94, -1.76], [0.56, -3.0, -1.18], [0.3, 4.43, -0.57], [-0.84, -3.39, 0.49], [0.07, 3.4, -0.3], [-0.68, 2.6, -1.15], [-0.76, -0.68, 0.75], [-0.93, -0.8, 1.82], [0.42, -1.55, 0.35], [1.12, 3.5, 1.57]]}

Bonds of each atom but hydrogen, with their lengths:
C1: Cl10 1.76, C15 1.54, H17 1.08, C22 1.55
N3: H14 1.01, C15 1.37, C22 1.46
C6: C12 1.39, C13 1.40, C20 1.50
O7: C15 1.20
C9: C13 1.39, C18 1.39, H23 1.08
Cl10: C1 1.76
C12: C6 1.39, H11 1.08, C19 1.39
C13: H5 1.08, C6 1.40, C9 1.39
C15: C1 1.54, N3 1.37, O7 1.20
C18: C9 1.39, H16 1.09, C19 1.39
C19: H4 1.09, C12 1.39, C18 1.39
C20: C6 1.50, H8 1.09, H21 1.09, C22 1.52
C22: C1 1.55, H2 1.09, N3 1.46, C20 1.52

Double bond: O7=C15
Aromatic bonds: C6:C12, C6:C13, C9:C13, C9:C18, C12:C19, C18:C19

C22 [C@@H]: H2, C20, C1 clockwise seen from N3

SMILES: O=C1N[C@@H](Cc2ccccc2)[C@@H]1Cl

Atoms in the order of the SMILES: O7, C15, N3, C22, C20, C6, C12, C19, C18, C9, C13, C1, Cl10